Calculated positions (Å) and forces (kcal/mol/Å, ±0.2), distorted molecules. Atoms in the order of the SMILES, hydrogens last

CC#CC(O)(O)CCc1ccccc1

Energy above the relaxed shape: 70.6 kcal/mol

atom x y z Fx Fy Fz
C1 -1.391 3.478 3.705 -18.1 -7.4 28.3
C2 -0.892 2.644 2.645 53.1 -81.9 -99.5
C3 -0.450 1.885 1.723 -89.7 140.4 145.8
C4 0.081 1.203 0.663 10.8 -140.5 -43.9
O5 -0.896 0.930 -0.350 -20.5 43.7 27.8
O6 1.217 1.709 0.150 40.1 6.6 -12.9
C7 0.524 -0.219 1.293 32.9 31.7 -61.2
C8 1.361 -1.082 0.275 79.7 39.6 91.8
C9 0.758 -1.508 -0.900 -84.3 -73.8 -134.8
C10 -0.210 -2.607 -0.970 64.7 88.7 121.7
C11 -0.858 -2.874 -2.080 -56.1 -66.4 -88.2
C12 -0.532 -2.346 -3.307 -13.7 37.9 -39.9
C13 0.448 -1.266 -3.283 -143.6 -110.0 -229.8
C14 1.000 -0.963 -2.240 187.8 112.5 274.6
H15 -2.467 3.587 3.612 -4.9 0.5 -3.5
H16 -0.988 4.473 3.710 9.8 8.4 -3.1
H17 -1.248 3.040 4.711 4.7 2.8 -12.9
H18 -0.653 0.252 -0.961 19.0 -15.4 -6.1
H19 1.073 2.612 -0.075 -3.0 25.3 -7.4
H20 -0.339 -0.748 1.503 -41.2 -20.0 17.7
H21 1.110 0.001 2.161 7.1 -2.8 11.7
H22 1.699 -1.955 0.862 -6.5 3.2 -3.0
H23 2.349 -0.544 0.081 -30.7 -9.3 0.7
H24 -0.575 -2.944 0.017 7.9 -9.0 -16.3
H25 -1.595 -3.689 -2.081 2.9 10.7 3.4
H26 -1.153 -2.585 -4.284 36.3 9.6 51.9
H27 0.670 -0.860 -4.255 6.4 8.4 0.6
H28 1.906 -0.178 -2.166 -50.9 -33.6 -13.6

C=C[C@H](CC(=O)O)C[C@H](C=C)[C@H]1CO1

Energy above the relaxed shape: 118.6 kcal/mol

atom x y z Fx Fy Fz
C1 2.570 0.854 -2.622 -173.9 -13.5 -161.2
C2 1.210 0.794 -2.356 24.7 -12.2 -1.0
C3 0.574 0.763 -0.998 44.7 -18.6 42.6
C4 1.691 0.903 0.266 0.1 122.3 -142.9
C5 2.536 -0.189 0.441 43.0 -91.2 41.7
O6 2.085 -1.313 0.656 20.0 21.1 -11.8
O7 3.880 0.078 0.525 22.9 -75.5 7.2
C8 -0.405 -0.474 -0.818 -17.5 156.4 59.1
C9 -1.054 -0.555 0.652 22.8 -123.2 -147.6
C10 -1.838 -1.855 0.480 70.3 -21.3 30.8
C11 -3.129 -2.010 0.677 47.9 -116.2 -12.8
C12 -1.798 0.533 0.821 -212.8 56.1 -12.6
C13 -2.157 0.995 2.242 -114.3 5.7 -36.3
O14 -1.285 1.560 1.401 112.8 150.3 17.3
H15 2.826 0.863 -3.748 1.8 -0.7 51.8
H16 3.181 0.941 -1.901 109.5 13.8 110.6
H17 0.386 0.671 -3.095 27.9 5.3 -3.7
H18 -0.012 1.640 -0.880 -12.1 23.7 2.8
H19 1.044 1.094 0.987 -57.4 5.6 89.4
H20 2.215 1.985 0.125 -18.2 -62.9 1.9
H21 4.386 -0.866 0.725 -50.8 78.8 -17.7
H22 0.190 -1.206 -0.880 91.9 -141.0 -22.9
H23 -1.052 -0.334 -1.635 -33.6 -11.1 -13.5
H24 -0.336 -0.456 1.368 55.4 -26.8 43.3
H25 -1.113 -2.740 0.329 -35.4 29.6 1.1
H26 -3.720 -1.299 0.975 -72.1 94.5 30.9
H27 -3.527 -3.032 0.799 3.2 14.0 -15.6
H28 -2.632 0.809 0.060 31.5 -15.6 22.3
H29 -3.190 1.532 2.341 48.4 -22.6 2.1
H30 -1.786 0.443 3.020 19.0 -24.9 44.6

C=C/C=C(\SC)C(=O)P(C)C

Energy above the relaxed shape: 41.3 kcal/mol

atom x y z Fx Fy Fz
C1 -1.305 -3.894 1.296 51.5 97.7 -5.7
C2 -0.370 -3.002 0.663 -103.7 -59.9 63.9
C3 -0.480 -1.626 0.920 40.5 64.2 -31.3
C4 0.233 -0.614 0.227 -15.1 -79.1 49.1
S5 1.325 -0.984 -1.044 -19.7 -16.2 -40.4
C6 2.852 -0.314 -0.544 68.6 -105.1 5.8
C7 0.055 0.740 0.679 39.1 -18.8 -206.9
O8 -0.257 1.080 1.701 -55.5 56.6 205.5
P9 0.276 1.997 -0.726 15.0 41.0 22.2
C10 -0.560 3.409 0.168 -9.1 11.5 8.0
C11 -1.069 1.610 -1.823 -35.2 -119.7 47.2
H12 -1.200 -4.913 1.156 -1.8 -42.0 -6.2
H13 -1.972 -3.496 2.089 9.0 -9.7 -19.1
H14 0.256 -3.427 -0.042 31.8 -8.3 -29.5
H15 -1.123 -1.239 1.699 -5.6 -6.2 0.4
H16 3.641 -0.545 -1.329 -29.8 11.1 11.4
H17 2.839 0.670 -0.341 -1.6 77.7 17.0
H18 3.253 -0.950 0.313 -13.8 26.5 -14.5
H19 0.004 3.741 1.074 -7.7 -7.2 -19.0
H20 -0.624 4.265 -0.544 2.8 -12.6 12.0
H21 -1.613 3.173 0.502 25.7 0.4 -8.9
H22 -0.828 0.623 -2.326 -1.9 26.8 4.7
H23 -2.013 1.314 -1.222 27.7 18.9 -19.8
H24 -1.309 2.293 -2.531 -11.1 52.4 -45.9

C=CO[C@H](C#N)/C=C/[SiH3]

Energy above the relaxed shape: 22.4 kcal/mol

atom x y z Fx Fy Fz
C1 0.776 -3.052 -1.103 0.4 -0.1 -0.2
C2 1.400 -1.877 -1.082 0.4 -0.4 -0.1
O3 0.903 -0.672 -0.677 -0.6 1.0 0.8
C4 -0.396 -0.674 -0.145 -2.3 1.1 -5.0
C5 -1.412 -0.887 -1.200 0.5 -0.8 0.1
N6 -2.232 -1.036 -2.001 -0.5 -0.1 -0.4
C7 -0.667 0.635 0.551 0.7 -8.1 -4.9
C8 0.220 1.625 0.670 5.5 -40.2 -2.1
Si9 -0.213 2.980 1.732 14.3 101.3 -74.2
H10 1.328 -3.910 -1.449 -0.1 0.2 0.1
H11 -0.254 -3.198 -0.821 -0.5 0.0 0.2
H12 2.423 -1.756 -1.404 0.0 0.1 -0.1
H13 -0.501 -1.493 0.577 -0.2 0.9 0.4
H14 -1.668 0.717 0.959 0.0 -1.6 2.1
H15 1.198 1.476 0.227 -0.5 3.2 1.2
H16 -0.092 4.352 0.621 -4.1 -43.5 37.0
H17 0.741 3.433 2.666 17.5 -2.8 28.3
H18 -1.572 3.106 2.063 -30.6 -10.1 16.9

CC#C[C@H]1CC(=O)N1

Energy above the relaxed shape: 14.9 kcal/mol

atom x y z Fx Fy Fz
C1 0.847 0.543 2.995 -69.7 -75.9 3.7
C2 0.642 0.105 1.600 20.1 12.1 32.9
C3 0.564 -0.171 0.437 -14.0 -8.0 -22.7
C4 0.333 -0.550 -0.967 53.2 -44.5 45.6
C5 -1.081 -0.950 -1.368 -38.8 1.3 37.4
C6 -1.021 0.268 -2.222 -96.1 42.9 -65.5
O7 -1.862 0.850 -2.947 55.1 -29.9 39.4
N8 0.236 0.511 -1.873 29.2 67.7 -30.4
H9 -0.028 0.124 3.625 28.0 20.2 -21.9
H10 0.865 1.552 3.079 -6.2 71.8 1.7
H11 1.697 0.202 3.502 34.2 -20.8 2.7
H12 1.159 -1.238 -1.248 -16.0 0.6 2.2
H13 -1.249 -1.851 -1.891 3.4 -24.3 -12.6
H14 -1.866 -0.862 -0.568 22.0 -0.8 -15.0
H15 0.786 1.359 -1.996 -4.5 -12.1 2.4

COc1ccc([C@H](O)CC(C)=O)cc1

Energy above the relaxed shape: 41.6 kcal/mol

atom x y z Fx Fy Fz
C1 -4.015 2.978 0.660 58.8 -14.9 -4.9
O2 -3.674 1.652 1.047 9.2 -6.2 14.0
C3 -2.354 1.245 0.917 -54.4 -16.0 9.6
C4 -1.396 2.010 0.347 47.5 3.2 -12.5
C5 -0.101 1.483 0.210 -52.6 -21.9 17.3
C6 0.149 0.197 0.609 104.6 39.8 -22.6
C7 1.579 -0.358 0.505 -25.6 -30.4 -38.5
O8 2.529 0.659 0.266 49.6 -43.7 -2.8
C9 1.586 -1.382 -0.734 -71.7 62.1 -15.0
C10 2.886 -1.968 -0.948 -119.0 -105.1 -125.1
C11 2.913 -3.131 -2.094 2.1 -5.4 69.2
O12 3.798 -1.740 -0.311 148.5 38.7 91.0
C13 -0.820 -0.503 1.143 -72.9 -122.6 65.5
C14 -2.094 -0.085 1.339 -42.8 71.7 -13.3
H15 -5.023 3.109 0.869 -40.3 3.8 6.6
H16 -3.409 3.727 1.185 -3.2 -3.7 1.3
H17 -3.790 3.044 -0.391 -5.8 10.5 -13.1
H18 -1.529 2.988 -0.029 -12.1 18.7 -2.8
H19 0.668 1.997 -0.210 42.9 39.1 -24.5
H20 1.816 -0.976 1.382 0.4 8.8 1.7
H21 3.406 0.102 0.140 -55.8 41.4 10.7
H22 0.750 -2.147 -0.660 26.0 17.0 0.7
H23 1.303 -0.756 -1.707 12.6 -26.7 43.0
H24 3.947 -3.496 -2.077 -8.2 -0.1 -8.6
H25 2.206 -3.982 -1.804 21.6 28.8 -6.4
H26 2.606 -2.743 -3.023 -5.1 10.0 -26.9
H27 -0.774 -1.549 1.524 25.7 14.2 -11.3
H28 -2.981 -0.559 1.771 20.1 -11.2 -2.1